**Heats of reaction (calculated, gas phase, 298.15 K, ±0.02 eV)**

| reaction | ΔH (eV) | Gibbs energy of reaction (eV) |
| --- | --- | --- |
| COC(=O)CN + chlorine (ClCl) -> COC(=O)C(N)Cl + hydrogen chloride (Cl) | -1.352 | -1.307 |
| COC(=O)CN + chlorine (ClCl) -> NCC(=O)OCCl + hydrogen chloride (Cl) | -1.150 | -1.135 |
| COC(=O)CN + water (O) -> methanol (CO) + glycine (NCC(=O)O) | 0.210 | 0.162 |
| COC(=O)CN + methane (C) -> ethylamine (CCN) + methyl formate (COC=O) | 0.418 | 0.356 |
| COC(=O)CN + methane (C) -> methylamine (CN) + methyl acetate (COC(C)=O) | 0.189 | 0.099 |